**Bonds broken and formed (computed, gas phase, 298.15 K, bond dissociation enthalpies in kcal/mol, ±0.6 kcal/mol)**

CC#CCC(=N)OCOc1ccccc1 + ammonia, N -> NCOc1ccccc1 + CC#CCC(=N)O; broken C-O in CC#CCC(=N)OCOc1ccccc1 83.2, N-H in ammonia, N 107.2; formed C-N in NCOc1ccccc1 89.1, O-H in CC#CCC(=N)O 103.1; ΔH 190.4 - 192.2 = -1.8 kcal/mol